## Reaction energies (calculated, gas phase, 298.15 K, from a machine-learned potential, ±4 kJ/mol)

reaction	type	heat of reaction (kJ/mol)	ΔG (kJ/mol)
CS(=O)(=O)c1cc([N+](=O)[O-])ccc1S + chlorine (ClCl) -> CS(=O)(=O)c1cc([N+](=O)[O-])c(Cl)cc1S + hydrogen chloride (Cl)	chlorination of the aromatic ring	-91	-89
CS(=O)(=O)c1cc([N+](=O)[O-])ccc1S + chlorine (ClCl) -> CS(=O)(=O)c1cc([N+](=O)[O-])cc(Cl)c1S + hydrogen chloride (Cl)	chlorination of the aromatic ring	-111	-108
CS(=O)(=O)c1cc([N+](=O)[O-])ccc1S + nitric acid (O[N+](=O)[O-]) -> CS(=O)(=O)c1c(S)ccc([N+](=O)[O-])c1[N+](=O)[O-] + water (O)	nitration of the aromatic ring with nitric acid	-47	-39
CS(=O)(=O)c1cc([N+](=O)[O-])ccc1S + 3 hydrogen ([H][H]) -> CS(=O)(=O)c1cc(N)ccc1S + 2 water (O)	reduction of the nitro group with hydrogen	-468	-455
CS(=O)(=O)c1cc([N+](=O)[O-])ccc1S + chlorine (ClCl) -> O=[N+]([O-])c1ccc(S)c(S(=O)(=O)CCl)c1 + hydrogen chloride (Cl)	chlorination of a saturated carbon	-94	-91
CS(=O)(=O)c1cc([N+](=O)[O-])ccc1S + nitric acid (O[N+](=O)[O-]) -> CS(=O)(=O)c1cc([N+](=O)[O-])c([N+](=O)[O-])cc1S + water (O)	nitration of the aromatic ring with nitric acid	-71	-65
CS(=O)(=O)c1ccc(C(N)=O)cc1C(=O)O + methane (C) -> Cc1cc(C(N)=O)ccc1S(C)(=O)=O + formic acid (O=CO)	exchange of groups with methane	21	11
CS(=O)(=O)c1ccc(C(N)=O)cc1C(=O)O + methylamine (CN) -> CNC(=O)c1cc(C(N)=O)ccc1S(C)(=O)=O + water (O)	condensation of the acid with methylamine	-43	-41
CS(=O)(=O)c1ccc(C(N)=O)cc1C(=O)O -> CS(=O)(=O)c1ccc(C(N)=O)cc1 + carbon dioxide (O=C=O)	loss of carbon dioxide	-40	-87
CS(=O)(=O)c1ccc(C(N)=O)cc1C(=O)O + methane (C) -> Cc1ccc(S(C)(=O)=O)c(C(=O)O)c1 + formamide (NC=O)	exchange of groups with methane	27	13
CS(=O)(=O)c1ccc(C(N)=O)cc1C(=O)O + nitric acid (O[N+](=O)[O-]) -> CS(=O)(=O)c1c(C(=O)O)cc(C(N)=O)cc1[N+](=O)[O-] + water (O)	nitration of the aromatic ring with nitric acid	-85	-77
CS(=O)(=O)c1ccc(C(N)=O)cc1C(=O)O + chlorine (ClCl) -> NC(=O)c1ccc(S(=O)(=O)CCl)c(C(=O)O)c1 + hydrogen chloride (Cl)	chlorination of a saturated carbon	-98	-94
CS(=O)(=O)c1ccc(C(N)=O)cc1C(=O)O + nitric acid (O[N+](=O)[O-]) -> CS(=O)(=O)c1ccc(C(N)=O)c([N+](=O)[O-])c1C(=O)O + water (O)	nitration of the aromatic ring with nitric acid	-86	-78
CS(=O)(=O)c1ccc(C(N)=O)cc1C(=O)O + chlorine (ClCl) -> CS(=O)(=O)c1ccc(C(N)=O)c(Cl)c1C(=O)O + hydrogen chloride (Cl)	chlorination of the aromatic ring	-100	-97
CS(=O)(=O)c1ccc(C=O)c(C2CC2)c1 + hydrogen peroxide (OO) -> CS(=O)(=O)c1ccc(C(=O)O)c(C2CC2)c1 + water (O)	oxidation of the C(=O)-H group with hydrogen peroxide	-361	-354
CS(=O)(=O)c1ccc(C=O)c(C2CC2)c1 + nitric acid (O[N+](=O)[O-]) -> CS(=O)(=O)c1cc(C2CC2)c(C=O)c([N+](=O)[O-])c1 + water (O)	nitration of the aromatic ring with nitric acid	-95	-88
CS(=O)(=O)c1ccc(C=O)c(C2CC2)c1 + chlorine (ClCl) -> CS(=O)(=O)c1cc(C2CC2)c(C=O)cc1Cl + hydrogen chloride (Cl)	chlorination of the aromatic ring	-106	-102
CS(=O)(=O)c1ccc(C=O)c(C2CC2)c1 + hydrogen cyanide (C#N) -> CS(=O)(=O)c1ccc(C(O)C#N)c(C2CC2)c1	addition of hydrogen cyanide to the carbonyl group	-46	2
CS(=O)(=O)c1ccc(C=O)c(C2CC2)c1 + methylamine (CN) -> CN=Cc1ccc(S(C)(=O)=O)cc1C1CC1 + water (O)	imine formation with methylamine	-28	-22
CS(=O)(=O)c1ccc(C=O)c(C2CC2)c1 + water (O) -> CS(=O)(=O)c1ccc(C(O)O)c(C2CC2)c1	hydration of the carbonyl group	-23	25
CS(=O)(=O)c1ccc(C=O)c(C2CC2)c1 + hydrogen ([H][H]) -> CC(C)c1cc(S(C)(=O)=O)ccc1C=O	opening of the three-membered ring with hydrogen	-153	-117
CS(=O)(=O)c1ccc(C=O)c(C2CC2)c1 + chlorine (ClCl) -> CS(=O)(=O)c1cc(Cl)c(C=O)c(C2CC2)c1 + hydrogen chloride (Cl)	chlorination of the aromatic ring	-107	-103
CSc1cc(Br)ccc1C(N)=O + chlorine (ClCl) -> CSc1cc(Br)c(Cl)cc1C(N)=O + hydrogen chloride (Cl)	chlorination of the aromatic ring	-112	-109
CSc1cc(Br)ccc1C(N)=O + hydrogen peroxide (OO) -> CS(=O)c1cc(Br)ccc1C(N)=O + water (O)	oxidation of the sulfur atom with hydrogen peroxide	-217	-210
CSc1cc(Br)ccc1C(N)=O + chlorine (ClCl) -> CSc1c(C(N)=O)ccc(Br)c1Cl + hydrogen chloride (Cl)	chlorination of the aromatic ring	-100	-96
CSc1cc(Br)ccc1C(N)=O + nitric acid (O[N+](=O)[O-]) -> CSc1cc(Br)c([N+](=O)[O-])cc1C(N)=O + water (O)	nitration of the aromatic ring with nitric acid	-92	-86
CSc1cc(Br)ccc1C(N)=O + nitric acid (O[N+](=O)[O-]) -> CSc1c(C(N)=O)ccc(Br)c1[N+](=O)[O-] + water (O)	nitration of the aromatic ring with nitric acid	-90	-85
CSc1cc(Br)ccc1C(N)=O + chlorine (ClCl) -> NC(=O)c1ccc(Br)cc1SCCl + hydrogen chloride (Cl)	chlorination of a saturated carbon	-110	-107
CSc1cc(Br)ccc1C(N)=O + methane (C) -> CSc1cc(Br)ccc1C + formamide (NC=O)	exchange of groups with methane	32	18
CSc1cc(Br)ccc1C(N)=O + water (O) -> CSc1cc(Br)ccc1C(=O)O + ammonia (N)	hydrolysis of the C(=O)-N bond	15	16
CSc1cc(C=O)ccc1Cc1ccccc1 + nitric acid (O[N+](=O)[O-]) -> CSc1c(Cc2ccccc2)ccc(C=O)c1[N+](=O)[O-] + water (O)	nitration of the aromatic ring with nitric acid	-95	-89
CSc1cc(C=O)ccc1Cc1ccccc1 + water (O) -> CSc1cc(C(O)O)ccc1Cc1ccccc1	hydration of the carbonyl group	-12	36
CSc1cc(C=O)ccc1Cc1ccccc1 + methane (C) -> CSc1cc(C=O)ccc1C + toluene (Cc1ccccc1)	exchange of groups with methane	9	-7
CSc1cc(C=O)ccc1Cc1ccccc1 + hydroxylamine (NO) -> CSc1cc(C=NO)ccc1Cc1ccccc1 + water (O)	oxime formation	-51	-46
CSc1cc(C=O)ccc1Cc1ccccc1 + methanol (CO) -> COC(O)c1ccc(Cc2ccccc2)c(SC)c1	addition of methanol to the carbonyl group	-32	21
CSc1cc(C=O)ccc1Cc1ccccc1 + chlorine (ClCl) -> CSc1cc(C=O)ccc1Cc1cccc(Cl)c1 + hydrogen chloride (Cl)	chlorination of the aromatic ring	-122	-119
CSc1cc(C=O)ccc1Cc1ccccc1 + methane (C) -> formaldehyde (C=O) + CSc1cc(C)ccc1Cc1ccccc1	exchange of groups with methane	54	45
CSc1cc(C=O)ccc1Cc1ccccc1 + hydrogen peroxide (OO) -> CS(=O)c1cc(C=O)ccc1Cc1ccccc1 + water (O)	oxidation of the sulfur atom with hydrogen peroxide	-212	-205
CSc1cc(Cl)ccc1S + hydrogen peroxide (OO) -> CS(=O)c1cc(Cl)ccc1S + water (O)	oxidation of the sulfur atom with hydrogen peroxide	-210	-202
CSc1cc(Cl)ccc1S + chlorine (ClCl) -> CSc1c(S)ccc(Cl)c1Cl + hydrogen chloride (Cl)	chlorination of the aromatic ring	-106	-103
CSc1cc(Cl)ccc1S + nitric acid (O[N+](=O)[O-]) -> CSc1cc(Cl)cc([N+](=O)[O-])c1S + water (O)	nitration of the aromatic ring with nitric acid	-106	-98
CSc1cc(Cl)ccc1S + chlorine (ClCl) -> Sc1ccc(Cl)cc1SCCl + hydrogen chloride (Cl)	chlorination of a saturated carbon	-111	-108
CSc1cc(Cl)ccc1S + nitric acid (O[N+](=O)[O-]) -> CSc1cc(Cl)c([N+](=O)[O-])cc1S + water (O)	nitration of the aromatic ring with nitric acid	-94	-88
CSc1cc(Cl)ccc1S + chlorine (ClCl) -> CSc1cc(Cl)cc(Cl)c1S + hydrogen chloride (Cl)	chlorination of the aromatic ring	-117	-114
CSc1cc(F)ccc1C(C)=O + methane (C) -> ethane (CC) + CSc1cc(F)ccc1C=O	exchange of groups with methane	28	24
CSc1cc(F)ccc1C(C)=O + hydrogen ([H][H]) -> CSc1cc(F)ccc1C(C)O	hydrogenation of the C=O bond	-71	-33
CSc1cc(F)ccc1C(C)=O + nitric acid (O[N+](=O)[O-]) -> CSc1c(C(C)=O)ccc(F)c1[N+](=O)[O-] + water (O)	nitration of the aromatic ring with nitric acid	-86	-83
CSc1cc(F)ccc1C(C)=O + chlorine (ClCl) -> CSc1cc(F)c(Cl)cc1C(C)=O + hydrogen chloride (Cl)	chlorination of the aromatic ring	-109	-108
CSc1cc(F)ccc1C(C)=O + chlorine (ClCl) -> CSc1cc(F)ccc1C(=O)CCl + hydrogen chloride (Cl)	chlorination of a saturated carbon	-108	-104
CSc1cc(F)ccc1C(C)=O + methanol (CO) -> COC(C)(O)c1ccc(F)cc1SC	addition of methanol to the carbonyl group	-44	15
CSc1cc(F)ccc1C(C)=O + chlorine (ClCl) -> CC(=O)c1ccc(F)cc1SCCl + hydrogen chloride (Cl)	chlorination of a saturated carbon	-116	-113
CSc1cc(F)ccc1C(C)=O + water (O) -> CSc1cc(F)ccc1C(C)(O)O	hydration of the carbonyl group	-22	32
CSc1cc(S)ccc1C(C)C + chlorine (ClCl) -> CC(C)c1ccc(S)cc1SCCl + hydrogen chloride (Cl)	chlorination of a saturated carbon	-115	-112
CSc1cc(S)ccc1C(C)C + nitric acid (O[N+](=O)[O-]) -> CSc1c(C(C)C)ccc(S)c1[N+](=O)[O-] + water (O)	nitration of the aromatic ring with nitric acid	-107	-98
CSc1cc(S)ccc1C(C)C + chlorine (ClCl) -> CSc1cc(S)cc(Cl)c1C(C)C + hydrogen chloride (Cl)	chlorination of the aromatic ring	-110	-106
CSc1cc(S)ccc1C(C)C + hydrogen peroxide (OO) -> CC(C)c1ccc(S)cc1S(C)=O + water (O)	oxidation of the sulfur atom with hydrogen peroxide	-217	-209
CSc1cc(S)ccc1C(C)C + nitric acid (O[N+](=O)[O-]) -> CSc1cc(S)cc([N+](=O)[O-])c1C(C)C + water (O)	nitration of the aromatic ring with nitric acid	-100	-93
CSc1cc(S)ccc1C(C)C + chlorine (ClCl) -> CSc1cc(S)ccc1C(C)CCl + hydrogen chloride (Cl)	chlorination of a saturated carbon	-122	-119
CSc1cc(S)ccc1C(C)C + methane (C) -> propane (CCC) + CSc1cc(S)ccc1C	exchange of groups with methane	7	-2
CSc1cc(S)ccc1C(C)C + chlorine (ClCl) -> CSc1cc(S)c(Cl)cc1C(C)C + hydrogen chloride (Cl)	chlorination of the aromatic ring	-124	-120